Bond strengths, calculated (gas phase, 298.15 K, some bonds left out, machine-learned potential, ±0.5 kcal/mol)

**C=C(COC=CF)S(C)=O**

| bond | radicals formed | bond dissociation enthalpy (kcal/mol) |
| --- | --- | --- |
| C-O | [CH2]C(=C)S(C)=O + [O]C=CF | 45.6 |
| C-S | C=C(COC=CF)[S]=O + [CH3] (methyl radical) | 51.9 |
| C-S | C=[C]COC=CF + C[S]=O | 62.7 |
| C-H | C=C([CH]OC=CF)S(C)=O + [H] (hydrogen atom) | 82.4 |
| C-C | C=[C]S(C)=O + [CH2]OC=CF | 96.5 |
| C-O | C=C(C[O])S(C)=O + [CH]=CF | 99.1 |
| C-H | [CH2]S(=O)C(=C)COC=CF + [H] (hydrogen atom) | 101.8 |
| C-H | C=C(CO[C]=CF)S(C)=O + [H] (hydrogen atom) | 109.7 |
| C-H | [CH]=C(COC=CF)S(C)=O + [H] (hydrogen atom) | 110.9 |
| C-H | C=C(COC=[C]F)S(C)=O + [H] (hydrogen atom) | 113.8 |
| C-F | [CH]=COCC(=C)S(C)=O + [F] (fluorine atom) | 119.5 |

**C=C(COC=CN(C)C)S(C)=O**

| bond | radicals formed | bond dissociation enthalpy (kcal/mol) |
| --- | --- | --- |
| C-O | [CH2]C(=C)S(C)=O + CN(C)C=C[O] | 34.9 |
| C-S | C=C(COC=CN(C)C)[S]=O + [CH3] (methyl radical) | 52.9 |
| C-N | C=C(COC=C[N]C)S(C)=O + [CH3] (methyl radical) | 63.7 |
| C-S | C=[C]COC=CN(C)C + C[S]=O | 64.9 |
| C-H | C=C([CH]OC=CN(C)C)S(C)=O + [H] (hydrogen atom) | 82.3 |
| C-H | [CH2]N(C)C=COCC(=C)S(C)=O + [H] (hydrogen atom) | 91.6 |
| C-N | [CH]=COCC(=C)S(C)=O + C[N]C | 92.2 |
| C-C | C=[C]S(C)=O + [CH2]OC=CN(C)C | 96.9 |
| C-O | C=C(C[O])S(C)=O + [CH]=CN(C)C | 97.6 |
| C-H | [CH2]S(=O)C(=C)COC=CN(C)C + [H] (hydrogen atom) | 101.9 |
| C-H | C=C(COC=[C]N(C)C)S(C)=O + [H] (hydrogen atom) | 103.5 |
| C-H | C=C(CO[C]=CN(C)C)S(C)=O + [H] (hydrogen atom) | 108.3 |
| C-H | [CH]=C(COC=CN(C)C)S(C)=O + [H] (hydrogen atom) | 111.7 |

**C=C(COC=CN)[N+](=O)[O-]**

| bond | radicals formed | bond dissociation enthalpy (kcal/mol) |
| --- | --- | --- |
| C-O | [CH2]C(=C)[N+](=O)[O-] + NC=C[O] | 36.1 |
| C-N | C=[C]COC=CN + O=[N+][O-] | 72.1 |
| C-H | C=C([CH]OC=CN)[N+](=O)[O-] + [H] (hydrogen atom) | 82.8 |
| N-H | C=C(COC=C[NH])[N+](=O)[O-] + [H] (hydrogen atom) | 85.8 |
| C-O | C=C(C[O])[N+](=O)[O-] + [CH]=CN | 100.8 |
| C-N | [CH]=COCC(=C)[N+](=O)[O-] + [NH2] (amino radical) | 102.0 |
| C-C | C=[C][N+](=O)[O-] + [CH2]OC=CN | 105.2 |
| C-H | C=C(COC=[C]N)[N+](=O)[O-] + [H] (hydrogen atom) | 106.7 |
| C-H | C=C(CO[C]=CN)[N+](=O)[O-] + [H] (hydrogen atom) | 112.2 |